**Conformers of C1CC[C@@H]2CCC[C@@H]3CCO[C@]23CC1 (calculated, gas phase, atoms numbered as in the SMILES, hydrogens last, machine-learned potential, ±0.1 kcal/mol)**

| conformer | shape | ΔE (kcal/mol) |
| --- | --- | --- |
| 1 | C3 on C4 equatorial; C9 on C8 equatorial; O11 on C12 axial; C13 on C12 equatorial | 0.00 |
| 2 | C3 on C4 equatorial; C9 on C8 equatorial; O11 on C12 axial; C13 on C12 equatorial | 1.22 |
| 3 | C3 on C4 equatorial; C9 on C8 equatorial; O11 on C12 axial; C13 on C12 equatorial | 2.38 |
| 4 | differs in other angles | 4.61 |